## Conformers (computed, gas phase, atoms numbered as in the SMILES, hydrogens last, from a machine-learned potential, ±0.1 kcal/mol)

### FC(F)(F)CCCCc1ccccc1

conformer,shape,energy above the lowest (kcal/mol)
1,F1-C2-C5-C6 -180°; C2-C5-C6-C7 179°; C5-C6-C7-C8 -180°; C6-C7-C8-C9 -63°; C7-C8-C9-C10 104°,0.00
2,F1-C2-C5-C6 -60°; C2-C5-C6-C7 -179°; C5-C6-C7-C8 -180°; C6-C7-C8-C9 180°; C7-C8-C9-C10 89°,0.12
3,F1-C2-C5-C6 179°; C2-C5-C6-C7 174°; C5-C6-C7-C8 63°; C6-C7-C8-C9 59°; C7-C8-C9-C10 69°,0.35
4,F1-C2-C5-C6 -60°; C2-C5-C6-C7 -176°; C5-C6-C7-C8 -65°; C6-C7-C8-C9 -176°; C7-C8-C9-C10 90°,0.71
5,F1-C2-C5-C6 71°; C2-C5-C6-C7 -62°; C5-C6-C7-C8 -58°; C6-C7-C8-C9 -57°; C7-C8-C9-C10 113°,0.86

### NCc1cscc1N

conformer,shape,energy above the lowest (kcal/mol)
1,H9-N1-C2-C3 -64°; N1-C2-C3-C4 123°; C6-C7-N8-H15 -145°; hydrogen bond N8-H···N1 2.26 Å,0.00
2,H9-N1-C2-C3 -61°; N1-C2-C3-C4 110°; C6-C7-N8-H15 14°,2.39
3,H9-N1-C2-C3 46°; N1-C2-C3-C4 94°; C6-C7-N8-H15 -146°,4.86

### CCO[C@@H]1CN[C@H]1/N=N/c1ccc(C#N)cc1CCO

conformer,shape,energy above the lowest (kcal/mol)
1,C1-C2-O3-C4 -175°; C2-O3-C4-C5 61°; N6-C7-N8-N9 180°; N8-N9-C10-C11 -27°; C16-C17-C18-C19 91°; hydrogen bond O20-H···O3 2.00 Å,0.00
2,C1-C2-O3-C4 177°; C2-O3-C4-C5 173°; N6-C7-N8-N9 -150°; N8-N9-C10-C11 -27°; C16-C17-C18-C19 96°,0.38
3,C1-C2-O3-C4 178°; C2-O3-C4-C5 176°; N6-C7-N8-N9 -145°; N8-N9-C10-C11 -13°; C16-C17-C18-C19 -99°,1.32
4,C1-C2-O3-C4 179°; C2-O3-C4-C5 176°; N6-C7-N8-N9 -136°; N8-N9-C10-C11 -27°; C16-C17-C18-C19 80°,1.74
5,C1-C2-O3-C4 -179°; C2-O3-C4-C5 -78°; N6-C7-N8-N9 -157°; N8-N9-C10-C11 -34°; C16-C17-C18-C19 160°; hydrogen bond O20-H···O3 1.95 Å,3.51

### C[C@@]1(B(O)O)CN[C@@H](NO)C1

conformer,shape,energy above the lowest (kcal/mol)
1,C1-C2-B3-O4 178°; C2-B3-O4-H15 -179°; C2-B3-O5-H16 -1°; N7-C8-N9-O10 -168°; C8-N9-O10-H22 -128°,0.00
2,C1-C2-B3-O4 -174°; C2-B3-O4-H15 -179°; C2-B3-O5-H16 179°; N7-C8-N9-O10 -72°; C8-N9-O10-H22 75°,2.74
3,C1-C2-B3-O4 65°; C2-B3-O4-H15 -180°; C2-B3-O5-H16 -180°; N7-C8-N9-O10 73°; C8-N9-O10-H22 -126°,3.11
4,C1-C2-B3-O4 1°; C2-B3-O4-H15 180°; C2-B3-O5-H16 -179°; N7-C8-N9-O10 -168°; C8-N9-O10-H22 -127°,3.21
5,C1-C2-B3-O4 -173°; C2-B3-O4-H15 -179°; C2-B3-O5-H16 179°; N7-C8-N9-O10 -65°; C8-N9-O10-H22 -126°,3.84